A relaxed molecule, computed positions (Å). Atoms in no particular order

C1: at (2.539, -0.793, -2.127)
H2: at (-3.773, -1.760, 1.518)
N3: at (5.438, 1.447, -2.782)
H4: at (-0.067, 0.944, 0.601)
H5: at (4.266, -0.845, -3.424)
C6: at (-0.265, -0.052, 0.222)
H7: at (1.844, 1.714, 0.050)
H8: at (0.344, -1.637, -0.994)
C9: at (-5.755, -0.919, 3.085)
H10: at (-4.381, 0.784, 3.130)
C11: at (2.357, 1.146, -0.712)
H12: at (-5.823, -1.919, 2.661)
F13: at (-6.844, -0.210, 2.678)
C14: at (-1.482, -0.687, 0.663)
C15: at (1.836, -0.080, -1.149)
C16: at (3.719, -0.304, -2.668)
F17: at (-5.856, -1.026, 4.440)
O18: at (5.822, 2.536, -2.381)
C19: at (-2.370, -0.112, 1.500)
C20: at (4.194, 0.915, -2.216)
C21: at (-4.508, -0.208, 2.715)
C22: at (-3.595, -0.762, 1.908)
H23: at (3.940, 2.593, -0.917)
H24: at (2.151, -1.742, -2.471)
C25: at (0.593, -0.645, -0.632)
H26: at (-1.685, -1.683, 0.283)
O27: at (6.013, 0.770, -3.621)
C28: at (3.532, 1.650, -1.242)
H29: at (-2.178, 0.883, 1.886)

Bonds of each atom but hydrogen, with their lengths:
C1: C15 1.400, C16 1.387, H24 1.081
N3: O18 1.222, C20 1.467, O27 1.222
C6: H4 1.084, C14 1.442, C25 1.348
C9: H12 1.088, F13 1.362, F17 1.363, C21 1.482
C11: H7 1.080, C15 1.402, C28 1.384
F13: C9 1.362
C14: C6 1.442, C19 1.349, H26 1.085
C15: C1 1.400, C11 1.402, C25 1.460
C16: C1 1.387, H5 1.079, C20 1.384
F17: C9 1.363
O18: N3 1.222
C19: C14 1.349, C22 1.446, H29 1.084
C20: N3 1.467, C16 1.384, C28 1.388
C21: C9 1.482, H10 1.083, C22 1.339
C22: H2 1.086, C19 1.446, C21 1.339
C25: C6 1.348, H8 1.085, C15 1.460
O27: N3 1.222
C28: C11 1.384, C20 1.388, H23 1.078

Double bonds: N3=O18, C6=C25, C14=C19, C21=C22
Aromatic bonds: C1:C15, C1:C16, C11:C15, C11:C28, C16:C20, C20:C28

C25=C6 E: C15 and C14 on opposite sides
C14=C19 E: C6 and C22 on opposite sides
C22=C21 E: C19 and C9 on opposite sides

SMILES: O=[N+]([O-])c1ccc(/C=C/C=C/C=C/C(F)F)cc1

Atoms in the order of the SMILES: O18, N3, O27, C20, C28, C11, C15, C25, C6, C14, C19, C22, C21, C9, F13, F17, C1, C16